## Reaction thermochemistry, computed (isolated molecules, 298.15 K, ±0.6 kcal/mol)

| reaction | type | reaction enthalpy (kcal/mol) |
| --- | --- | --- |
| COOCNC(C)=O + [H][H] ⇌ CC(=O)NCO + CO | reduction of the peroxide with hydrogen | -69.3 |
| COOCNC(C)=O + C ⇌ CC + COOCNC=O | exchange of groups with methane | 8.6 |
| COOCNC(C)=O + ClCl ⇌ COOC(Cl)NC(C)=O + Cl | chlorination of a saturated carbon | -29.5 |
| COOCNC(C)=O + O ⇌ CC(=O)O + COOCN | hydrolysis of the C(=O)-N bond | 2.5 |
| COOCP(C)C + [H][H] ⇌ CO + CP(C)CO | reduction of the peroxide with hydrogen | -66.5 |
| COOCP(C)C + ClCl ⇌ CP(C)COOCCl + Cl | chlorination of a saturated carbon | -32.1 |
| COOCP(C)C + ClCl ⇌ COOC(Cl)P(C)C + Cl | chlorination of a saturated carbon | -32.2 |
| COOCS(C)(=O)=O + ClCl ⇌ COOC(Cl)S(C)(=O)=O + Cl | chlorination of a saturated carbon | -27.2 |
| COOCS(C)(=O)=O + [H][H] ⇌ CO + CS(=O)(=O)CO | reduction of the peroxide with hydrogen | -70.7 |
| COOCS(C)(=O)=O + ClCl ⇌ COOCS(=O)(=O)CCl + Cl | chlorination of a saturated carbon | -22.2 |
| COOC[Si](C)(C)C + [H][H] ⇌ CO + C[Si](C)(C)CO | reduction of the peroxide with hydrogen | -65.4 |
| COOC[Si](C)(C)C + ClCl ⇌ COOC(Cl)[Si](C)(C)C + Cl | chlorination of a saturated carbon | -34.2 |
| COOC[Si](C)(C)C + ClCl ⇌ C[Si](C)(C)COOCCl + Cl | chlorination of a saturated carbon | -32.4 |
| COOCc1ccco1 + C ⇌ COOC + Cc1ccco1 | exchange of groups with methane | 3.8 |
| COOCc1ccco1 + ClCl ⇌ COOCc1ccc(Cl)o1 + Cl | chlorination of the aromatic ring | -26.5 |
| COOCc1ccco1 + ClCl ⇌ COOC(Cl)c1ccco1 + Cl | chlorination of a saturated carbon | -29.5 |
| COOCc1ccco1 + ClCl ⇌ ClCOOCc1ccco1 + Cl | chlorination of a saturated carbon | -30.4 |
| COOCc1cccs1 + ClCl ⇌ COOC(Cl)c1cccs1 + Cl | chlorination of a saturated carbon | -30.4 |
| COOCc1cccs1 + ClCl ⇌ ClCOOCc1cccs1 + Cl | chlorination of a saturated carbon | -30.6 |
| COOCc1cccs1 + O[N+](=O)[O-] ⇌ COOCc1ccc([N+](=O)[O-])s1 + O | nitration of the aromatic ring with nitric acid | -26.2 |
| COOCc1cccs1 + ClCl ⇌ COOCc1sccc1Cl + Cl | chlorination of the aromatic ring | -28.1 |